## Conformers, computed (gas phase, atoms numbered as in the SMILES, hydrogens last, ±0.4 kJ/mol)

### CC(C)(C)/C=C\C=N/Oc1ccccc1

| conformer | shape | relative energy (kJ/mol) |
| --- | --- | --- |
| 1 | C1-C2-C5-C6 63°; C5-C6-C7-N8 179°; C7-N8-O9-C10 180°; N8-O9-C10-C11 -3° | 0.00 |
| 2 | C1-C2-C5-C6 122°; C5-C6-C7-N8 178°; C7-N8-O9-C10 178°; N8-O9-C10-C11 173° | 0.58 |

### CC(C)(C)/C=C\C=N\Oc1ccccc1

| conformer | shape | relative energy (kJ/mol) |
| --- | --- | --- |
| 1 | C1-C2-C5-C6 62°; C5-C6-C7-N8 179°; C7-N8-O9-C10 177°; N8-O9-C10-C11 -4° | 0.00 |
| 2 | C1-C2-C5-C6 179°; C5-C6-C7-N8 -179°; C7-N8-O9-C10 -176°; N8-O9-C10-C11 -169° | 0.28 |
| 3 | C1-C2-C5-C6 122°; C5-C6-C7-N8 179°; C7-N8-O9-C10 178°; N8-O9-C10-C11 173° | 0.28 |

### CC(C)(C)/C=C/C=N/S

| conformer | shape | relative energy (kJ/mol) |
| --- | --- | --- |
| 1 | C1-C2-C5-C6 0°; C5-C6-C7-N8 -180°; C7-N8-S9-H22 180° | 0.00 |
| 2 | C1-C2-C5-C6 120°; C5-C6-C7-N8 3°; C7-N8-S9-H22 -179° | 12.51 |

### CC(C)(C)/C=C\C=N/S

| conformer | shape | relative energy (kJ/mol) |
| --- | --- | --- |
| 1 | C1-C2-C5-C6 -62°; C5-C6-C7-N8 180°; C7-N8-S9-H22 -180° | 0.00 |
| 2 | C1-C2-C5-C6 -1°; C5-C6-C7-N8 180°; C7-N8-S9-H22 180° | 0.85 |

### CC(C)(C)/C=C/C=N/c1ccc(Cl)cc1

| conformer | shape | relative energy (kJ/mol) |
| --- | --- | --- |
| 1 | C1-C2-C5-C6 -1°; C5-C6-C7-N8 -180°; C7-N8-C9-C10 -43° | 0.00 |
| 2 | C1-C2-C5-C6 -120°; C5-C6-C7-N8 9°; C7-N8-C9-C10 44° | 11.42 |

### CC(C)(C)/C=C/C=N\c1ccc(Cl)cc1

| conformer | shape | relative energy (kJ/mol) |
| --- | --- | --- |
| 1 | C1-C2-C5-C6 -122°; C5-C6-C7-N8 179°; C7-N8-C9-C10 -70° | 0.00 |
| 2 | C1-C2-C5-C6 -2°; C5-C6-C7-N8 177°; C7-N8-C9-C10 -65° | 0.07 |
| 3 | C1-C2-C5-C6 -1°; C5-C6-C7-N8 180°; C7-N8-C9-C10 -101° | 0.30 |
| 4 | C1-C2-C5-C6 0°; C5-C6-C7-N8 -180°; C7-N8-C9-C10 92° | 0.42 |
| 5 | C1-C2-C5-C6 0°; C5-C6-C7-N8 -30°; C7-N8-C9-C10 113° | 15.19 |